## Computed reaction enthalpies from bond strengths (gas phase, 298.15 K, bond dissociation enthalpies in kJ/mol, ±2 kJ/mol)

CCCC(C)OO + F → CCCC(C)F + OO: ΔH 22.6 kJ/mol
  broken: C-O in CCCC(C)OO 298.8, F-H in F 570.3
  formed: C-F in CCCC(C)F 482.7, O-H in OO 363.8

O=C(O)C1C=CC1 + CCl → C + O=C(O)C1(Cl)C=CC1: ΔH -15.5 kJ/mol
  broken: H-C in O=C(O)C1C=CC1 358.5, C-Cl in CCl 349.7
  formed: H-C in C 438.0, C-Cl in O=C(O)C1(Cl)C=CC1 285.7